## Geometry, computed (isolated molecules, Å, at the energy minimum)

### ClCBOc1ccccc1, C7H8BClO

Rotational constants (GHz): 3.656, 0.460, 0.416

18
ClCBOc1ccccc1
C 0.822 -0.980 0.257
C 2.688 0.130 1.312
H 2.725 -1.896 0.602
H -3.377 0.395 -2.554
C 0.074 0.179 0.403
H -3.771 0.236 -0.826
H -0.768 -0.405 -2.084
H -0.013 2.187 1.123
C -3.127 -0.113 -1.627
O -1.241 0.230 -0.021
B -1.594 -0.106 -1.281
Cl -3.501 -1.858 -1.885
C 0.603 1.306 1.013
C 1.918 1.278 1.463
H 3.710 0.111 1.662
H 2.338 2.156 1.932
C 2.136 -0.997 0.713
H 0.379 -1.853 -0.202

### ClCBc1cccs1, C5H6BClS

Rotational constants (GHz): 3.570, 0.753, 0.690

14
ClCBc1cccs1
Cl 3.098 1.393 0.425
H -1.921 1.056 0.881
C 2.355 -0.135 1.048
S 0.121 -0.947 -1.284
H 2.853 -0.361 1.985
H 2.573 -0.906 0.315
C -0.191 0.019 0.111
B 0.857 0.333 1.167
C -1.472 -0.791 -1.854
H 0.540 1.000 2.101
C -2.244 -0.024 -1.016
H -3.284 0.196 -1.201
H -1.773 -1.266 -2.774
C -1.513 0.434 0.098

### ClCCBBr, C2H5BBrCl

Rotational constants (GHz): 8.974, 0.744, 0.693

10
ClCCBBr
B -0.841 0.942 0.828
Cl 1.430 -1.366 -1.833
H 1.441 -0.826 0.447
H -1.458 1.953 0.810
H -0.005 -1.725 -0.016
H -0.863 0.311 -1.227
C 0.648 -0.902 -0.291
C -0.113 0.397 -0.433
Br -0.796 0.025 2.498
H 0.557 1.191 -0.784